## Torsional energies, calculated (isolated molecules, the rest relaxed at each angle, atoms numbered as in the SMILES, hydrogens last, machine-learned potential, ±0.1 kcal/mol)

### NC(=O)[C@@H]1CCCC1=O

N1-C2-C4-C5 angle (degrees)  relative energy (kcal/mol)
0                            7.9
30                           6.5
60                           5.2
90                           3.1
120                          1.5
150                          0.4
180                          0.2
210                          2.0
240                          3.6
270                          5.2
300                          7.1
330                          8.6

### C[C@@](N)(C#N)[C@@H]1CO1

C1-C2-C6-C7 angle (degrees)  relative energy (kcal/mol)
0                            3.6
30                           2.1
60                           3.5
90                           5.2
120                          1.7
150                          0.0
180                          1.9
210                          3.1
240                          0.7
270                          0.7
300                          4.1
330                          6.7

### N#CCO

C2-C3-O4-H7 angle (degrees)  relative energy (kcal/mol)
0                            1.2
30                           0.6
60                           0.0
90                           0.6
120                          1.7
150                          1.8
180                          1.5
210                          1.8
240                          1.7
270                          0.6
300                          0.0
330                          0.6

### c1ccc(OC2CCCCC2)cc1

C3-C4-O5-C6 angle (degrees)  relative energy (kcal/mol)
0                            0.0
30                           0.5
60                           1.2
90                           2.4
120                          1.2
150                          0.6
180                          0.0
210                          0.6
240                          1.2
270                          2.4
300                          1.2
330                          0.5